## Reaction thermochemistry (calculated, gas phase, 298.15 K, ±0.8 kcal/mol)

reaction: reaction enthalpy (kcal/mol) | ΔG (kcal/mol)
- C[Si](C)(C)c1nccc(CSc2ccoc2NO)n1 + chlorine, ClCl = C[Si](C)(C)c1nc(Cl)cc(CSc2ccoc2NO)n1 + hydrogen chloride, Cl: -29.9 | -28.0
- N#CC(N)C(=O)OCCl + chlorine, ClCl = N#CC(N)(Cl)C(=O)OCCl + hydrogen chloride, Cl: -26.7 | -25.7
- C=CCNC(=O)C(CBr)OC(C)=O + water, O = C=CCN + CC(=O)OC(CBr)C(=O)O: 9.2 | 7.7